Isomers (computed, gas phase, 298.15 K)

**C7H14OS (±0.8 kJ/mol)**

isomer                  ΔH relative to the lowest isomer listed (kJ/mol)
CO[C@H]1CC[C@@H](S)CC1  4.5
CO[C@H]1CC[C@H](S)CC1   0.0

**C6H6Br2S (±1.7 kJ/mol)**

isomer                ΔH relative to the lowest isomer listed (kJ/mol)
BrC(Br)Cc1cccs1       12.6
BrC[C@@H](Br)c1cccs1  0.0